Tautomeric equilibria, calculated (gas phase, 298.15 K, machine-learned potential, ±0.6 kcal/mol)

tautomer A                      tautomer B                      ΔH (A to B) (kcal/mol)  ΔG (A to B) (kcal/mol)
NC(O)=CC(=O)c1cccc(F)c1         NC(=O)CC(=O)c1cccc(F)c1         -3.1                    -3.7
NC(=O)C=C(O)c1cccc(F)c1         NC(=O)CC(=O)c1cccc(F)c1         1.2                     0.8
N=C(O)C=C(O)c1cccc(F)c1         NC(=O)CC(=O)c1cccc(F)c1         -12.9                   -13.9
N=C(O)CC(=O)c1cccc(F)c1         NC(=O)CC(=O)c1cccc(F)c1         -13.4                   -13.6
N=C(O)C=C(O)c1cccc(O)c1         NC(=O)CC(=O)c1cccc(O)c1         -12.7                   -13.7
NC(=O)C=C(O)C1=CC=CC(=O)C1      NC(=O)CC(=O)c1cccc(O)c1         -15.3                   -14.8
N=C(O)C=C(O)C1=CC=CC(=O)C1      NC(=O)CC(=O)c1cccc(O)c1         -29.0                   -29.3
N=C(O)CC(=O)c1cccc(O)c1         NC(=O)CC(=O)c1cccc(O)c1         -12.8                   -13.2
NC(=O)C=C(O)c1ccccc1            NC(=O)CC(=O)c1ccccc1            0.9                     0.3
NC(O)=CC(=O)c1ccccc1            NC(=O)CC(=O)c1ccccc1            -3.4                    -4.0
N=C(O)C=C(O)c1ccccc1            NC(=O)CC(=O)c1ccccc1            -12.8                   -13.8
N=C(O)CC(=O)c1ccccc1            NC(=O)CC(=O)c1ccccc1            -13.2                   -13.8
NC(=O)c1cccc(C(O)=CC(F)(F)F)c1  NC(=O)c1cccc(C(=O)CC(F)(F)F)c1  -8.7                    -8.9
N=C(O)c1cccc(C(O)=CC(F)(F)F)c1  NC(=O)c1cccc(C(=O)CC(F)(F)F)c1  -20.3                   -20.6
N=C(O)c1cccc(C(=O)CC(F)(F)F)c1  NC(=O)c1cccc(C(=O)CC(F)(F)F)c1  -11.7                   -12.0